Bond lengths and angles of O=C(CF)SC[C@@H]1CO1 (calculated, isolated molecules, atoms numbered as in the SMILES, hydrogens last):

bond: length (Å)
- O1=C2: 1.207
- C2-C3: 1.514
- C3-F4: 1.375
- C2-S5: 1.764
- S5-C6: 1.807
- C6-C7: 1.501
- C7-C8: 1.460
- C8-O9: 1.435
- O9-C7: 1.425

angle: value (degrees)
- O1-C2-C3: 120.2
- O1-C2-S5: 125.2
- C3-C2-S5: 114.6
- C2-C3-F4: 111.8
- C2-S5-C6: 98.5
- S5-C6-C7: 112.1
- C6-C7-C8: 121.0
- C6-C7-O9: 114.7
- C8-C7-O9: 59.6
- C7-C8-O9: 59.0
- C8-O9-C7: 61.4